**Conformers (computed, gas phase, atoms numbered as in the SMILES, hydrogens last, ±0.004 eV)**

NCc1cccc(S(=O)(=O)NCC(=O)O)c1:

conformer,shape,ΔE (eV)
1,H17-N1-C2-C3 83°; N1-C2-C3-C4 98°; C6-C7-S8-O9 -1°; C7-S8-N11-C12 43°; S8-N11-C12-C13 -95°; hydrogen bond N1-H···O14 2.22 Å; hydrogen bond O15-H···N1 1.92 Å,0.000
2,H17-N1-C2-C3 53°; N1-C2-C3-C4 89°; C6-C7-S8-O9 140°; C7-S8-N11-C12 57°; S8-N11-C12-C13 -100°,0.115
3,H17-N1-C2-C3 -57°; N1-C2-C3-C4 92°; C6-C7-S8-O9 -28°; C7-S8-N11-C12 62°; S8-N11-C12-C13 -95°,0.135
4,H17-N1-C2-C3 175°; N1-C2-C3-C4 -41°; C6-C7-S8-O9 151°; C7-S8-N11-C12 64°; S8-N11-C12-C13 -155°,0.146
5,H17-N1-C2-C3 73°; N1-C2-C3-C4 25°; C6-C7-S8-O9 -23°; C7-S8-N11-C12 63°; S8-N11-C12-C13 -84°,0.154

NCc1cccc(S(=O)(=O)NCC(N)=O)c1:

conformer,shape,ΔE (eV)
1,H17-N1-C2-C3 -74°; N1-C2-C3-C4 99°; C6-C7-S8-O9 28°; C7-S8-N11-C12 -53°; S8-N11-C12-C13 98°,0.000
2,H17-N1-C2-C3 53°; N1-C2-C3-C4 89°; C6-C7-S8-O9 2°; C7-S8-N11-C12 54°; S8-N11-C12-C13 -96°,0.049
3,H17-N1-C2-C3 -60°; N1-C2-C3-C4 158°; C6-C7-S8-O9 -1°; C7-S8-N11-C12 55°; S8-N11-C12-C13 -94°,0.051
4,H17-N1-C2-C3 -58°; N1-C2-C3-C4 92°; C6-C7-S8-O9 -167°; C7-S8-N11-C12 59°; S8-N11-C12-C13 -97°,0.102
5,H17-N1-C2-C3 71°; N1-C2-C3-C4 -145°; C6-C7-S8-O9 -139°; C7-S8-N11-C12 -75°; S8-N11-C12-C13 -93°; hydrogen bond N14-H···O10 2.03 Å,0.109

NCc1cccc(S(=O)(=O)NCCO)c1:

conformer,shape,ΔE (eV)
1,H16-N1-C2-C3 174°; N1-C2-C3-C4 -41°; C6-C7-S8-O9 -161°; C7-S8-N11-C12 -56°; S8-N11-C12-C13 -78°; hydrogen bond O14-H···O10 1.90 Å,0.000
2,H16-N1-C2-C3 -70°; N1-C2-C3-C4 135°; C6-C7-S8-O9 22°; C7-S8-N11-C12 55°; S8-N11-C12-C13 81°; hydrogen bond O14-H···O9 1.90 Å,0.005
3,H16-N1-C2-C3 -69°; N1-C2-C3-C4 140°; C6-C7-S8-O9 148°; C7-S8-N11-C12 64°; S8-N11-C12-C13 173°,0.024
4,H16-N1-C2-C3 -68°; N1-C2-C3-C4 -42°; C6-C7-S8-O9 139°; C7-S8-N11-C12 -161°; S8-N11-C12-C13 -57°; hydrogen bond O14-H···O10 2.16 Å,0.035
5,H16-N1-C2-C3 -59°; N1-C2-C3-C4 -95°; C6-C7-S8-O9 35°; C7-S8-N11-C12 -62°; S8-N11-C12-C13 97°,0.044

NCc1cccc(S(=O)(=O)NCCl)c1:

conformer,shape,ΔE (eV)
1,H15-N1-C2-C3 -67°; N1-C2-C3-C4 -43°; C6-C7-S8-O9 149°; C7-S8-N11-C12 72°; S8-N11-C12-Cl13 -85°,0.000
2,H15-N1-C2-C3 -172°; N1-C2-C3-C4 37°; C6-C7-S8-O9 -22°; C7-S8-N11-C12 -65°; S8-N11-C12-Cl13 -153°,0.139
3,H15-N1-C2-C3 71°; N1-C2-C3-C4 -132°; C6-C7-S8-O9 -151°; C7-S8-N11-C12 66°; S8-N11-C12-Cl13 159°,0.140
4,H15-N1-C2-C3 70°; N1-C2-C3-C4 -160°; C6-C7-S8-O9 16°; C7-S8-N11-C12 -69°; S8-N11-C12-Cl13 -146°,0.142
5,H15-N1-C2-C3 -171°; N1-C2-C3-C4 -165°; C6-C7-S8-O9 14°; C7-S8-N11-C12 64°; S8-N11-C12-Cl13 154°,0.145

Nc1cccc(S(=O)(=O)NCC2CC2)c1:

conformer,shape,ΔE (eV)
1,H16-N1-C2-C3 28°; C5-C6-S7-O8 -161°; C6-S7-N10-C11 61°; S7-N10-C11-C12 177°; N10-C11-C12-C13 81°,0.000
2,H16-N1-C2-C3 157°; C5-C6-S7-O8 -151°; C6-S7-N10-C11 -61°; S7-N10-C11-C12 95°; N10-C11-C12-C13 79°,0.009
3,H16-N1-C2-C3 27°; C5-C6-S7-O8 -28°; C6-S7-N10-C11 61°; S7-N10-C11-C12 169°; N10-C11-C12-C13 -150°,0.043
4,H16-N1-C2-C3 -27°; C5-C6-S7-O8 157°; C6-S7-N10-C11 62°; S7-N10-C11-C12 170°; N10-C11-C12-C13 -149°,0.044
5,H16-N1-C2-C3 158°; C5-C6-S7-O8 -145°; C6-S7-N10-C11 -83°; S7-N10-C11-C12 180°; N10-C11-C12-C13 152°,0.051

Nc1cccc(S(=O)(=O)NCC=O)c1:

conformer,shape,ΔE (eV)
1,H15-N1-C2-C3 26°; C5-C6-S7-O8 153°; C6-S7-N10-C11 60°; S7-N10-C11-C12 -101°; N10-C11-C12-O13 -8°,0.000
2,H15-N1-C2-C3 -158°; C5-C6-S7-O8 13°; C6-S7-N10-C11 87°; S7-N10-C11-C12 149°; N10-C11-C12-O13 -5°,0.042
3,H15-N1-C2-C3 -26°; C5-C6-S7-O8 34°; C6-S7-N10-C11 -89°; S7-N10-C11-C12 -151°; N10-C11-C12-O13 5°,0.045
4,H15-N1-C2-C3 -27°; C5-C6-S7-O8 42°; C6-S7-N10-C11 -87°; S7-N10-C11-C12 -149°; N10-C11-C12-O13 5°,0.045
5,H15-N1-C2-C3 -161°; C5-C6-S7-O8 157°; C6-S7-N10-C11 -61°; S7-N10-C11-C12 -68°; N10-C11-C12-O13 149°,0.051